Computed electron affinities of radicals (isolated molecules, 298.15 K, machine-learned potential, ±0.5 kcal/mol)

radical,anion,electron affinity (kcal/mol)
N#C[C]1CC=CCC1,N#C[C-]1CC=CCC1,29.9
C[CH]C(=O)N(C)CC,C[CH-]C(=O)N(C)CC,31.2
[NH]CN1CCOC(C=O)C1,[NH-]CN1CCOC(C=O)C1,31.6
[CH2]C(=O)NNC(=O)O,[CH2-]C(=O)NNC(=O)O,49.5
CC(=O)N[N]C(=O)O,CC(=O)N[N-]C(=O)O,59.6
C=CCOC(=O)[N]CC1CC1,C=CCOC(=O)[N-]CC1CC1,64.2
CC(=O)[N]NC(=O)O,CC(=O)[N-]NC(=O)O,68.5